Proton affinities (computed, gas phase, 298.15 K, ±0.02 eV)

**CCN1CCC(N)C1**

ion formed: atom, proton affinity (eV)
CC[NH+]1CCC(N)C1: N, 10.329
CCN1CCC([NH3+])C1: N, 9.860

**CCN1CCC(S)C1**

CC[NH+]1CCC(S)C1: N, 10.073

**CCN1CCC(SC)C1**

CC[NH+]1CCC(SC)C1: N, 10.187
CCN1CCC([SH+]C)C1: S, 8.982

**CCN1CCCC1**

CC[NH+]1CCCC1: N, 10.078

**CN(C)C1CCN(F)C1**

C[NH+](C)C1CCN(F)C1: N, 9.736
CN(C)C1CC[NH+](F)C1: N, 9.249

**CN(C)C1CCN(O)C1**

C[NH+](C)C1CCN(O)C1: N, 10.219
CN(C)C1CC[NH+](O)C1: N, 9.654

**CN(C)N1CCC(N)C1**

CN(C)[NH+]1CCC(N)C1: N, 10.237
CN(C)N1CCC([NH3+])C1: N, 10.030
C[NH+](C)N1CCC(N)C1: N, 9.917

**CN(C)N1CCC(O)C1**

C[NH+](C)N1CCC(O)C1: N, 10.066
CN(C)[NH+]1CCC(O)C1: N, 10.051